Reaction thermochemistry, calculated (isolated molecules, 298.15 K, from a machine-learned potential, ±2 kJ/mol):

| reaction | type | ΔH (kJ/mol) | ΔG (kJ/mol) | log10 K |
| --- | --- | --- | --- | --- |
| COC(O)C=CC=O ⇌ O=CC=CC=O + methanol, CO | reverse of the addition of methanol to the carbonyl group | 43 | -7 | 1.3 |